# Calculated conformers of C/N=C(\CO)CS(C)(=O)=O (gas phase, atoms numbered as in the SMILES, hydrogens last, ±0.1 kcal/mol)

conformer	shape	energy above the lowest (kcal/mol)
1	N2-C3-C4-O5 179°; C3-C4-O5-H16 -68°; N2-C3-C6-S7 -98°; C3-C6-S7-C8 69°; hydrogen bond O5-H···O9 1.98 Å	0.00
2	N2-C3-C4-O5 -71°; C3-C4-O5-H16 -67°; N2-C3-C6-S7 99°; C3-C6-S7-C8 -69°; hydrogen bond O5-H···O10 1.99 Å	1.66
3	N2-C3-C4-O5 -168°; C3-C4-O5-H16 -72°; N2-C3-C6-S7 -105°; C3-C6-S7-C8 -178°; hydrogen bond O5-H···O10 1.93 Å	2.54
4	N2-C3-C4-O5 -71°; C3-C4-O5-H16 -70°; N2-C3-C6-S7 103°; C3-C6-S7-C8 171°; hydrogen bond O5-H···O9 2.07 Å	4.70
5	N2-C3-C4-O5 -58°; C3-C4-O5-H16 -71°; N2-C3-C6-S7 -100°; C3-C6-S7-C8 71°	5.38